Bond dissociation enthalpy by substituent (calculated, gas phase, 298.15 K, from a machine-learned potential, ±2 kJ/mol):

substituent: molecule | product | bond dissociation enthalpy (kJ/mol)
carboxymethyl: C#CCC(=O)OC(=O)CCC(=O)O | C#C[CH]C(=O)OC(=O)CCC(=O)O + [H] | 351.0
carbamoyl: C#CCC(=O)OC(=O)CC(N)=O | C#C[CH]C(=O)OC(=O)CC(N)=O + [H] | 356.6
ethynyl: C#CCC(=O)OC(=O)CC#C | C#C[CH]C(=O)OC(=O)CC#C + [H] | 359.1
H: C#CCC(=O)OC(C)=O | C#C[CH]C(=O)OC(C)=O + [H] | 359.4
trimethylsilyl: C#CCC(=O)OC(=O)C[Si](C)(C)C | C#C[CH]C(=O)OC(=O)C[Si](C)(C)C + [H] | 359.5
tert-butyl: C#CCC(=O)OC(=O)CC(C)(C)C | C#C[CH]C(=O)OC(=O)CC(C)(C)C + [H] | 360.6

methoxy: COc1ccc(C(C)(C)C)o1 | COc1c[c]c(C(C)(C)C)o1 + [H] | 498.9
isopropyl: CC(C)c1ccc(C(C)(C)C)o1 | CC(C)c1c[c]c(C(C)(C)C)o1 + [H] | 499.4
aminomethyl: CC(C)(C)c1ccc(CN)o1 | CC(C)(C)c1[c]cc(CN)o1 + [H] | 499.5
acetamido: CC(=O)Nc1ccc(C(C)(C)C)o1 | CC(=O)Nc1c[c]c(C(C)(C)C)o1 + [H] | 499.7
vinyl: C=Cc1ccc(C(C)(C)C)o1 | C=Cc1c[c]c(C(C)(C)C)o1 + [H] | 500.4
acetyl: CC(=O)c1ccc(C(C)(C)C)o1 | CC(=O)c1c[c]c(C(C)(C)C)o1 + [H] | 501.0
carboxy: CC(C)(C)c1ccc(C(=O)O)o1 | CC(C)(C)c1[c]cc(C(=O)O)o1 + [H] | 501.8
nitro: CC(C)(C)c1ccc([N+](=O)[O-])o1 | CC(C)(C)c1[c]cc([N+](=O)[O-])o1 + [H] | 502.9